# Computed reaction energies (gas phase, 298.15 K, from a machine-learned potential, ±0.5 kcal/mol)

reaction	type	heat of reaction (kcal/mol)
NCCCCBr + ClCl (chlorine) = NC(Cl)CCCBr + Cl (hydrogen chloride)	chlorination of a saturated carbon	-36.0
NCCCCBr + C (methane) = CCCCBr + CN (methylamine)	exchange of groups with methane	5.0
NCCCCBr + ClCl (chlorine) = NCC(Cl)CCBr + Cl (hydrogen chloride)	chlorination of a saturated carbon	-32.0
NCCCCBr = C=CCCN + Br (hydrogen bromide)	loss of hydrogen bromide	16.9
NCCCCBr + N (ammonia) = NCCCCN + Br (hydrogen bromide)	exchange of bromine for amino	6.9
NCCCCBr + Cl (hydrogen chloride) = NCCCCCl + Br (hydrogen bromide)	exchange of bromine for chlorine	2.4
NCCCCBr + C (methane) = CCCBr + CCN (ethylamine)	exchange of groups with methane	3.1